# Reaction energies, computed (gas phase, 298.15 K, ±0.03 eV)

reaction	type	reaction enthalpy (eV)	ΔG (eV)
NC(=O)CCC(N)CCO + ClCl ⇌ NC(=O)CC(Cl)C(N)CCO + Cl	chlorination of a saturated carbon	-1.234	-1.240
NC(=O)CCC(N)CCO ⇌ NC(=O)CCC(N)CC=O + [H][H]	loss of hydrogen from the alcohol	0.773	0.400
NC(=O)CCC(N)CCO + ClCl ⇌ NC(=O)CCC(N)CC(O)Cl + Cl	chlorination of a saturated carbon	-1.436	-1.387
NC(=O)CCC(N)CCO ⇌ C=CC(N)CCC(N)=O + O	loss of water	0.465	-0.028
NC(=O)CCC(N)CCO + C ⇌ CCCO + NCCCC(N)=O	exchange of groups with methane	0.349	0.236
NC(=O)CCC(N)CCO + C ⇌ CC(N)CCC(N)=O + CCO	exchange of groups with methane	0.229	0.114
NC(=O)CCC(N)CCO + O ⇌ N + NC(CCO)CCC(=O)O	hydrolysis of the C(=O)-N bond	0.077	0.083
NC(CCC1CC1)Cc1ccccc1 + O[N+](=O)[O-] ⇌ NC(CCC1CC1)Cc1cccc([N+](=O)[O-])c1 + O	nitration of the aromatic ring with nitric acid	-1.343	-1.269
NC(CCC1CC1)Cc1ccccc1 + C ⇌ CC(N)CCC1CC1 + Cc1ccccc1	exchange of groups with methane	0.169	0.026
NC(CCC1CC1)Cc1ccccc1 + ClCl ⇌ NC(CCC1(Cl)CC1)Cc1ccccc1 + Cl	chlorination of a saturated carbon	-1.321	-1.270
NC(CCC1CC1)Cc1ccccc1 + ClCl ⇌ NC(CCC1CC1)Cc1ccc(Cl)cc1 + Cl	chlorination of the aromatic ring	-1.252	-1.211
NC(CCC1CC1)Cc1ccccc1 + [H][H] ⇌ CCCCCC(N)Cc1ccccc1	opening of the three-membered ring with hydrogen	-1.540	-1.215
NC(CCC1CC1)Cc1ccccc1 + O[N+](=O)[O-] ⇌ NC(CCC1CC1)Cc1ccccc1[N+](=O)[O-] + O	nitration of the aromatic ring with nitric acid	-1.222	-1.123
NC(CCC1CC1)Cc1ccccc1 + C ⇌ CC1CC1 + CCC(N)Cc1ccccc1	exchange of groups with methane	0.144	0.042
NC(CCC1CC1)Cc1ccccc1 + ClCl ⇌ NC(CCC1CC1)C(Cl)c1ccccc1 + Cl	chlorination of a saturated carbon	-1.297	-1.247
NCC(CCF)CC(N)=O + ClCl ⇌ NCC(CC(N)=O)CC(F)Cl + Cl	chlorination of a saturated carbon	-1.358	-1.315
NCC(CCF)CC(N)=O + O ⇌ N + NCC(CCF)CC(=O)O	hydrolysis of the C(=O)-N bond	0.122	0.133
NCC(CCF)CC(N)=O + C ⇌ CCC(N)=O + NCCCCF	exchange of groups with methane	0.266	0.064
NCC(CCF)CC(N)=O + C ⇌ CC(CN)CC(N)=O + CCF	exchange of groups with methane	0.081	-0.015
NCC(CCF)CC(N)=O + ClCl ⇌ NCC(CC(N)=O)C(Cl)CF + Cl	chlorination of a saturated carbon	-1.315	-1.276
NCCC(Br)CCC(=O)O + ClCl ⇌ NCC(Cl)C(Br)CCC(=O)O + Cl	chlorination of a saturated carbon	-1.285	-1.257
NCCC(Br)CCC(=O)O + C ⇌ CCC(Br)CCC(=O)O + CN	exchange of groups with methane	0.247	0.131
NCCC(Br)CCC(=O)O ⇌ NCC=CCCC(=O)O + Br	loss of hydrogen bromide	0.844	0.322
NCCC(Br)CCC(=O)O + Cl ⇌ NCCC(Cl)CCC(=O)O + Br	exchange of bromine for chlorine	0.116	0.079
NCCC(Br)CCC(=O)O + CN ⇌ CNC(=O)CCC(Br)CCN + O	condensation of the acid with methylamine	-0.280	-0.269
NCCC(Br)CCC(=O)O + CO ⇌ COC(=O)CCC(Br)CCN + O	esterification with methanol	-0.174	-0.154
NCCC(Br)CCC(=O)O + N ⇌ NCCC(N)CCC(=O)O + Br	exchange of bromine for amino	0.241	0.293
NCCC(Br)CCC(=O)O + ClCl ⇌ NCCC(Cl)(Br)CCC(=O)O + Cl	chlorination of a saturated carbon	-1.086	-1.081
NCCC(CCO)c1ccccc1 + C ⇌ CCC(CCN)c1ccccc1 + CO	exchange of groups with methane	0.243	0.084
NCCC(CCO)c1ccccc1 + ClCl ⇌ NC(Cl)CC(CCO)c1ccccc1 + Cl	chlorination of a saturated carbon	-1.546	-1.582
NCCC(CCO)c1ccccc1 + C ⇌ Cc1ccccc1 + NCCCCCO	exchange of groups with methane	0.146	-0.007
NCCC(CCO)c1ccccc1 + ClCl ⇌ NCCC(CCO)c1ccccc1Cl + Cl	chlorination of the aromatic ring	-1.240	-1.303
NCCC(CCO)c1ccccc1 + ClCl ⇌ NCCC(CCO)c1cccc(Cl)c1 + Cl	chlorination of the aromatic ring	-1.313	-1.348
NCCC(CCO)c1ccccc1 ⇌ C=CC(CCN)c1ccccc1 + O	loss of water	0.374	-0.174
NCCC(CCO)c1ccccc1 + O[N+](=O)[O-] ⇌ NCCC(CCO)c1ccccc1[N+](=O)[O-] + O	nitration of the aromatic ring with nitric acid	-1.291	-1.219
NCCC(CCO)c1ccccc1 + O[N+](=O)[O-] ⇌ NCCC(CCO)c1cccc([N+](=O)[O-])c1 + O	nitration of the aromatic ring with nitric acid	-1.315	-1.328
NCCC(Cl)C[N+](=O)[O-] + C ⇌ CC[N+](=O)[O-] + NCCCCl	exchange of groups with methane	0.138	0.030
NCCC(Cl)C[N+](=O)[O-] + C ⇌ CC(Cl)C[N+](=O)[O-] + CCN	exchange of groups with methane	0.141	0.048
NCCC(Cl)C[N+](=O)[O-] + ClCl ⇌ NCCC(Cl)C(Cl)[N+](=O)[O-] + Cl	chlorination of a saturated carbon	-1.032	-0.964
NCCC(Cl)C[N+](=O)[O-] + O ⇌ NCCC(O)C[N+](=O)[O-] + Cl	exchange of chlorine for hydroxyl	0.020	0.073
NCCC(Cl)C[N+](=O)[O-] ⇌ NCCC=C[N+](=O)[O-] + Cl	loss of hydrogen chloride	0.631	0.166
NCCC(Cl)C[N+](=O)[O-] + ClCl ⇌ NCCC(Cl)(Cl)C[N+](=O)[O-] + Cl	chlorination of a saturated carbon	-1.040	-0.988
NCCC(Cl)C[N+](=O)[O-] + 3 [H][H] ⇌ NCCC(Cl)CN + 2 O	reduction of the nitro group with hydrogen	-4.591	-4.440
NCCC(Cl)C[N+](=O)[O-] ⇌ NCC=CC[N+](=O)[O-] + Cl	loss of hydrogen chloride	0.651	0.173
NCCCC(CCO)Cc1ccccc1 + O[N+](=O)[O-] ⇌ NCCCC(CCO)Cc1ccc([N+](=O)[O-])cc1 + O	nitration of the aromatic ring with nitric acid	-1.348	-1.275
NCCCC(CCO)Cc1ccccc1 ⇌ NCCCC(CC=O)Cc1ccccc1 + [H][H]	loss of hydrogen from the alcohol	0.759	0.304
NCCCC(CCO)Cc1ccccc1 ⇌ C=CC(CCCN)Cc1ccccc1 + O	loss of water	0.393	-0.180
NCCCC(CCO)Cc1ccccc1 + O[N+](=O)[O-] ⇌ NCCCC(CCO)Cc1cccc([N+](=O)[O-])c1 + O	nitration of the aromatic ring with nitric acid	-1.234	-1.208
NCCCC(CCO)Cc1ccccc1 + ClCl ⇌ NCC(Cl)CC(CCO)Cc1ccccc1 + Cl	chlorination of a saturated carbon	-1.355	-1.378
NCCCC(CCO)Cc1ccccc1 + ClCl ⇌ NCCCC(CCO)C(Cl)c1ccccc1 + Cl	chlorination of a saturated carbon	-1.200	-1.249
NCCCC(CCO)Cc1ccccc1 + C ⇌ CC(CCCN)Cc1ccccc1 + CCO	exchange of groups with methane	0.151	-0.040
NCCCC(CCO)Cc1ccccc1 + C ⇌ CCC(CCCN)Cc1ccccc1 + CO	exchange of groups with methane	0.321	0.151
NCCCC(O)CO ⇌ NCCCC(=O)CO + [H][H]	loss of hydrogen from the alcohol	0.641	0.243
NCCCC(O)CO + ClCl ⇌ NCCCC(O)C(O)Cl + Cl	chlorination of a saturated carbon	-1.346	-1.302
NCCCC(O)CO + ClCl ⇌ NCCC(Cl)C(O)CO + Cl	chlorination of a saturated carbon	-1.189	-1.204
NCCCC(O)CO ⇌ NCCC=CCO + O	loss of water	0.593	0.096
NCCCC(O)CO + C ⇌ CC(O)CCCN + CO	exchange of groups with methane	0.322	0.223
NCCCC(O)CO ⇌ NCCCC(O)C=O + [H][H]	loss of hydrogen from the alcohol	0.918	0.490
NCCCC(O)CO ⇌ C=C(O)CCCN + O	loss of water	0.220	-0.272
NCCCC(O)CO + C ⇌ CCC(O)CO + CCN	exchange of groups with methane	0.267	0.126